Calculated geometry and vibrations of C=C(/C=C\c1ccc(OC)cc1)P(C)C, C13H17OP (gas phase, Å, at the energy minimum)

Vibrational wavenumbers, cm⁻¹: 21, 36, 42, 76, 99, 121, 164, 193, 206, 214, 234, 249, 266, 276, 284, 320, 385, 395, 421, 433, 497, 518, 570, 602, 652, 668, 692, 715, 732, 737, 784, 816, 824, 826, 840, 864, 883, 920, 926, 949, 963, 965, 979, 992, 1030, 1083, 1129, 1179, 1183, 1195, 1204, 1213, 1257, 1290, 1312, 1326, 1336, 1340, 1429, 1444, 1456, 1466, 1470, 1478, 1480, 1483, 1506, 1517, 1553, 1620, 1639, 1658, 1676, 3021, 3025, 3028, 3089, 3114, 3116, 3128, 3128, 3131, 3139, 3152, 3158, 3174, 3197, 3215, 3220, 3230
Zero-point energy: 697.3 kJ/mol
Entropy at 298.15 K (vibrations below 60 cm^-1 counted as 60): 535.3 J/(mol K)
Rotational constants (GHz): 1.240, 0.231, 0.215

32
C13H17OP
H -5.1697 -0.6232 1.3159
P -3.2760 0.7346 1.8988
C -0.7785 1.8717 1.4971
C 3.0353 0.2131 -1.1467
C -1.9417 1.3012 0.7886
H 3.9718 0.5263 -1.5810
C -2.0411 1.3462 -0.5473
C -2.4582 -0.7551 2.6061
H 2.8256 2.0146 -0.0133
H -2.1824 -1.4720 1.8314
H 4.1468 -0.6944 -3.5282
H -3.1379 -1.2356 3.3089
H -2.9013 0.9591 -1.0746
H 4.5352 -2.4288 -3.5185
H 1.2234 2.2354 1.8607
H -1.5628 -0.4555 3.1491
C 1.2641 -1.3963 -0.8599
O 3.0239 -1.9319 -2.2980
H 5.0258 -1.4049 -2.1519
H -3.9153 -0.7868 0.0711
C 0.5270 1.6485 1.2709
C 2.3772 1.0591 -0.2543
C 1.1594 0.7153 0.3258
H -1.0249 2.5644 2.2955
C 4.2533 -1.5820 -2.9021
H -4.9479 0.6609 0.1319
H -1.2479 1.7814 -1.1417
C -4.4256 -0.0836 0.7306
H 0.8553 -2.3689 -1.0939
H -0.3077 -0.8502 0.4685
C 0.6212 -0.5413 0.0130
C 2.4734 -1.0209 -1.4528